Binding of pairs of molecules (calculated, isolated molecules, best geometry found, against the relaxed molecules far apart, machine-learned potential, ±0.4 kJ/mol):

pair: interaction energy (kJ/mol); closest contact
S with c1ccoc1: -11; H···O 2.78 Å